## Computed proton affinities (isolated molecules, 298.15 K, from a machine-learned potential, ±0.5 kcal/mol)

### N#CC1C=CC2=CC=CC21

ion formed,atom,proton affinity (kcal/mol)
[NH+]#CC1C=CC2=CC=CC21,N,194.3

### N#CCC1C=CC2=CC=CC21

ion formed,atom,proton affinity (kcal/mol)
[NH+]#CCC1C=CC2=CC=CC21,N,195.4

### NC(=O)C1C=CC2=CC=CC21

ion formed,atom,proton affinity (kcal/mol)
NC(=[OH+])C1C=CC2=CC=CC21,O,216.0

### NC1C=CC2=CC=CC21

ion formed,atom,proton affinity (kcal/mol)
[NH3+]C1C=CC2=CC=CC21,N,223.3

### O=C(O)C1C=CC2=CC=CC21

ion formed,atom,proton affinity (kcal/mol)
OC(=[OH+])C1C=CC2=CC=CC21,O,200.0
O=C([OH2+])C1C=CC2=CC=CC21,O,183.5

### O=C(O)CC1C=CC2=CC=CC21

ion formed,atom,proton affinity (kcal/mol)
OC(=[OH+])CC1C=CC2=CC=CC21,O,204.0